Electron affinities of radicals (calculated, gas phase, 298.15 K, machine-learned potential, ±2 kJ/mol)

radical	anion	electron affinity (kJ/mol)
CCCOC(=O)[C](O)OC(C)=O	CCCOC(=O)[C-](O)OC(C)=O	133
[NH]c1cccc2cc(Br)[nH]c12	[NH-]c1cccc2cc(Br)[nH]c12	175
[CH2]C(=O)OC(O)C(=O)OCCC	[CH2-]C(=O)OC(O)C(=O)OCCC	229
Nc1cccc2c1[N]C(Br)=C2	Nc1cccc2cc(Br)[n-]c12	257